Reaction energies (computed, gas phase, 298.15 K, ±3 kJ/mol):

reaction	type	reaction enthalpy (kJ/mol)	Gibbs energy of reaction (kJ/mol)
CS(=O)(=O)CC(O)=CC1CC(Cl)C1 + Cl ⇌ CS(=O)(=O)CC(O)=CC1CCC1 + ClCl	reverse of the chlorination of a saturated carbon	135	132
CS(=O)(=O)CC(O)(Br)CC1CCC1 ⇌ CS(=O)(=O)CC(O)=CC1CCC1 + Br	reverse of the addition of hydrogen bromide to the C=C bond	60	11
CS(=O)(=O)CC(O)C(O)C1CCC1 ⇌ CS(=O)(=O)CC(O)=CC1CCC1 + O	reverse of the addition of water to the C=C bond	28	-23
CS(=O)(=O)CC(O)(Br)C(Br)C1CCC1 ⇌ CS(=O)(=O)CC(O)=CC1CCC1 + BrBr	reverse of the addition of bromine to the C=C bond	106	53
CS(=O)(=O)CC(O)=CCc1ccccc1Cl + Cl ⇌ CS(=O)(=O)CC(O)=CCc1ccccc1 + ClCl	reverse of the chlorination of the aromatic ring	123	121
CS(=O)(=O)C(Cl)C(O)=CCc1ccccc1 + Cl ⇌ CS(=O)(=O)CC(O)=CCc1ccccc1 + ClCl	reverse of the chlorination of a saturated carbon	95	92
CS(=O)(=O)CC(O)(Cl)CCc1ccccc1 ⇌ CS(=O)(=O)CC(O)=CCc1ccccc1 + Cl	reverse of the addition of hydrogen chloride to the C=C bond	55	6
CS(=O)(=O)CC(O)=CCc1ccccc1[N+](=O)[O-] + O ⇌ CS(=O)(=O)CC(O)=CCc1ccccc1 + O[N+](=O)[O-]	reverse of the nitration of the aromatic ring with nitric acid	116	107